**Enthalpies of isomers of C7H8O2S (computed, gas phase, 298.15 K, ±1.9 kJ/mol)**

{"isomer": "C#CCC(=O)C(=O)CSC", "enthalpy_above_the_lowest_of_these_kj_per_mol": 210.6}
{"isomer": "C#CC(=O)CCC(=O)SC", "enthalpy_above_the_lowest_of_these_kj_per_mol": 166.5}
{"isomer": "COC(=O)Cc1cccs1", "enthalpy_above_the_lowest_of_these_kj_per_mol": 0.0}